**Isomers of C7H10O3 (calculated, gas phase, 298.15 K, ±0.2 kcal/mol)**

{"isomer": "CO/C=C/C(=O)C[C@H]1CO1", "delta_h_relative_to_the_lowest_isomer_listed_kcal_per_mol": 0.0}
{"isomer": "CO/C=C\\C(=O)C[C@H]1CO1", "delta_h_relative_to_the_lowest_isomer_listed_kcal_per_mol": 3.4}